Relaxed molecules, computed positions (Å). Atoms in the order of the SMILES, hydrogens last

## O=P(O)(O)O/C=C/CC1CC1

{"atoms": ["O", "P", "O", "O", "O", "C", "C", "C", "C", "C", "C", "H", "H", "H", "H", "H", "H", "H", "H", "H", "H", "H"],
 "positions": [[-4.07, -0.89, 0.36], [-3.2, -1.71, -0.46], [-3.1, -1.29, -1.98], [-3.55, -3.24, -0.56], [-1.68, -1.75, -0.02], [-1.08, -0.6, 0.47], [0.24, -0.47, 0.42], [0.95, 0.73, 0.97], [1.75, 1.45, -0.09], [2.96, 2.24, 0.31], [3.12, 0.94, -0.43], [-3.89, -0.82, -2.26], [-3.87, -3.58, 0.28], [-1.76, 0.11, 0.91], [0.83, -1.25, -0.04], [1.63, 0.42, 1.77], [0.22, 1.41, 1.42], [1.17, 1.84, -0.91], [3.22, 2.25, 1.36], [3.17, 3.15, -0.22], [3.49, 0.09, 0.13], [3.44, 0.98, -1.46]]}

## CC#CCCOS(C)(=O)=O

{"atoms": ["C", "C", "C", "C", "C", "O", "S", "C", "O", "O", "H", "H", "H", "H", "H", "H", "H", "H", "H", "H"],
 "positions": [[4.46, -0.68, -1.14], [3.11, -0.16, -0.99], [1.99, 0.29, -0.88], [0.63, 0.79, -0.71], [-0.17, -0.16, 0.16], [-1.5, 0.42, 0.27], [-2.52, -0.41, 1.15], [-3.9, 0.65, 0.96], [-2.08, -0.41, 2.5], [-2.77, -1.66, 0.5], [4.71, -0.82, -2.19], [4.56, -1.64, -0.64], [5.19, 0.0, -0.71], [0.65, 1.78, -0.25], [0.14, 0.88, -1.68], [0.26, -0.24, 1.16], [-0.25, -1.14, -0.29], [-3.65, 1.62, 1.37], [-4.7, 0.19, 1.53], [-4.15, 0.71, -0.09]]}

## Cl[C@H]1C=C(Br)C1

{"atoms": ["Cl", "C", "C", "C", "Br", "C", "H", "H", "H", "H"],
 "positions": [[1.99, -0.76, 1.27], [0.43, 0.03, 0.88], [0.47, 1.02, -0.25], [-0.42, 0.31, -0.95], [-1.28, 0.6, -2.58], [-0.55, -0.82, 0.03], [0.03, 0.4, 1.82], [0.99, 1.95, -0.39], [-0.13, -1.77, -0.3], [-1.54, -0.97, 0.46]]}